Heats of reaction (calculated, isolated molecules, 298.15 K, ±3 kJ/mol)

reaction	reaction enthalpy (kJ/mol)
COC(CF)(CF)OC + chlorine, ClCl ⇌ COC(CF)(OC)C(F)Cl + hydrogen chloride, Cl	-120
COC(CF)(Cc1ccc(C)cc1)OC + chlorine, ClCl ⇌ COC(CF)(Cc1ccc(C)cc1)OCCl + hydrogen chloride, Cl	-118
COC(CN(C)C)OC + methane, C ⇌ CCN(C)C + COCOC	21
COC(CNC(C)=O)(OC)P(C)C + methane, C ⇌ N-methylacetamide, CNC(C)=O + COC(C)(OC)P(C)C	23